A distorted molecule, computed positions (Å) and forces (eV/Å, ±0.009). Atoms in the order of the SMILES, hydrogens last

# C=C(C)[C@](N)(O)CC=O

Energy above the relaxed shape: 0.897 eV

atom	x (Å)	y (Å)	z (Å)	Fx (eV/Å)	Fy (eV/Å)	Fz (eV/Å)
C1	-0.686	1.322	1.858	-0.002	0.007	0.023
C2	-0.707	0.297	1.007	-0.029	0.013	-0.062
C3	-1.884	-0.629	0.900	0.006	-0.022	0.033
C4	0.473	0.013	0.094	0.110	-0.046	0.049
N5	0.888	-1.362	0.294	0.019	0.023	0.001
O6	1.488	0.961	0.394	0.037	-0.021	-0.026
C7	0.050	0.186	-1.370	-0.218	0.063	-0.325
C8	1.158	0.023	-2.368	0.143	0.040	-2.937
O9	2.321	-0.169	-2.091	-1.078	0.183	-0.505
H10	0.167	1.977	1.927	0.001	0.007	0.001
H11	-1.533	1.508	2.505	0.014	-0.006	-0.011
H12	-2.648	-0.347	1.622	0.007	-0.003	-0.008
H13	-2.334	-0.595	-0.093	-0.014	0.005	-0.017
H14	-1.587	-1.661	1.079	-0.004	0.006	-0.008
H15	1.137	-1.488	1.268	0.003	0.001	-0.006
H16	1.718	-1.550	-0.255	-0.020	-0.016	0.011
H17	2.226	0.751	-0.190	-0.020	0.031	0.048
H18	-0.735	-0.521	-1.640	0.020	0.008	-0.008
H19	-0.364	1.189	-1.512	0.019	-0.023	-0.021
H20	0.761	0.120	-3.744	1.004	-0.250	3.769